Bonds broken and formed (calculated, gas phase, 298.15 K, bond dissociation enthalpies in kJ/mol, ±2 kJ/mol)

C=C(C)CS(N)(=O)=O + OO -> C=C(O)CS(N)(=O)=O + CO
Broken: C-C in C=C(C)CS(N)(=O)=O 425.1, O-O in OO 209.5
Formed: C-O in C=C(O)CS(N)(=O)=O 468.3, C-O in CO 384.1
ΔH = 634.6 - 852.4 = -217.8 kJ/mol

O=C(CO)OC[N+](=O)[O-] + S -> O=C(CO)OCS + O=[NH+][O-]
Broken: C-N in O=C(CO)OC[N+](=O)[O-] 243.6, S-H in S 380.5
Formed: C-S in O=C(CO)OCS 312.6, N-H in O=[NH+][O-] 294.5
ΔH = 624.1 - 607.1 = 17.0 kJ/mol

NC(CO)C(=O)OCS + S -> NC(S)C(=O)OCS + CO
Broken: C-C in NC(CO)C(=O)OCS 290.5, S-H in S 380.5
Formed: C-S in NC(S)C(=O)OCS 226.7, C-H in CO 401.6
ΔH = 671.0 - 628.3 = 42.7 kJ/mol

CC(C)C1NCCCN1 + O -> CC(C)O + C1CNCNC1
Broken: C-C in CC(C)C1NCCCN1 335.2, O-H in O 496.4
Formed: C-O in CC(C)O 398.9, C-H in C1CNCNC1 379.3
ΔH = 831.6 - 778.2 = 53.4 kJ/mol

FCN1C=CCC1 + CCl -> C + FCN1C=CCC1Cl
Broken: H-C in FCN1C=CCC1 382.7, C-Cl in CCl 349.7
Formed: H-C in C 438.0, C-Cl in FCN1C=CCC1Cl 326.9
ΔH = 732.4 - 764.9 = -32.5 kJ/mol